Relaxed molecules, calculated positions (Å). Atoms in no particular order

17
C5H9ClO2
H 2.223 -0.188 1.889
C -0.814 0.681 0.533
H 0.619 -0.809 2.261
C -1.371 0.219 -0.743
C 0.647 0.829 0.851
H -0.964 0.208 -2.845
H -2.354 -0.240 -0.728
Cl -0.533 -1.957 -2.050
H 1.207 1.108 -0.040
H 0.496 0.150 -1.831
H -1.451 0.535 1.402
O -1.367 1.605 -0.415
H 0.745 1.652 1.562
O 1.512 -1.432 0.492
C 1.254 -0.428 1.454
C -0.535 -0.173 -1.924
H 0.684 -1.761 0.131

Bonds of each atom but hydrogen, with their lengths:
C2: C4 1.467, C5 1.503, H11 1.087, O12 1.435
C4: C2 1.467, H7 1.085, O12 1.424, C16 1.499
C5: C2 1.503, H9 1.089, H13 1.092, C15 1.521
Cl8: C16 1.788
O12: C2 1.435, C4 1.424
O14: C15 1.414, H17 0.961
C15: H1 1.089, H3 1.095, C5 1.521, O14 1.414
C16: C4 1.499, H6 1.085, Cl8 1.788, H10 1.084

SMILES: OCC[C@H]1O[C@H]1CCl

Atoms in the order of the SMILES: O14, C15, C5, C2, O12, C4, C16, Cl8


26
C9H10BNO5
C 2.228 -0.779 0.801
C -0.933 -1.390 -0.511
O -4.691 -2.214 0.902
C 1.850 0.514 0.128
H 2.717 -0.677 1.788
O -5.113 -0.109 1.185
C -2.201 -1.717 -0.048
C 0.871 0.306 -1.033
H -2.543 -2.739 -0.007
C -3.040 -0.696 0.368
H 1.395 1.139 0.907
O 3.449 1.388 -1.631
H -0.260 -2.172 -0.830
H -3.344 1.399 0.658
H 4.286 1.829 -1.797
H 0.820 1.221 -1.621
B 3.198 1.246 -0.308
N -4.382 -1.032 0.855
H 3.877 1.617 1.503
O 2.056 -1.874 0.325
H 1.264 -0.473 -1.684
C -1.386 0.941 -0.133
H -1.072 1.976 -0.177
O 4.115 1.724 0.583
C -2.655 0.635 0.332
C -0.509 -0.062 -0.558

Bonds of each atom but hydrogen, with their lengths:
C1: C4 1.506, H5 1.106, O20 1.206
C2: C7 1.389, H13 1.080, C26 1.395
O3: N18 1.223
C4: C1 1.506, C8 1.533, H11 1.097, B17 1.595
O6: N18 1.223
C7: C2 1.389, H9 1.078, C10 1.385
C8: C4 1.533, H16 1.089, H21 1.089, C26 1.505
C10: C7 1.385, N18 1.467, C25 1.386
O12: H15 0.961, B17 1.354
B17: C4 1.595, O12 1.354, O24 1.365
N18: O3 1.223, O6 1.223, C10 1.467
O20: C1 1.206
C22: H23 1.082, C25 1.386, C26 1.398
O24: B17 1.365, H19 0.956
C25: C10 1.386, H14 1.079, C22 1.386
C26: C2 1.395, C8 1.505, C22 1.398

Double bonds: C1=O20, O6=N18
Aromatic bonds: C2:C7, C2:C26, C7:C10, C10:C25, C22:C25, C22:C26

SMILES: O=C[C@H](Cc1ccc([N+](=O)[O-])cc1)B(O)O

Atoms in the order of the SMILES: O20, C1, C4, C8, C26, C22, C25, C10, N18, O6, O3, C7, C2, B17, O24, O12


26
C12H12F2
H 2.213 0.343 2.163
F -3.855 -2.421 2.531
C -1.526 -2.201 2.507
C 2.034 1.270 -1.811
H 2.897 1.360 -2.460
H 0.853 1.477 -4.410
C 2.191 0.752 -0.536
H -0.397 2.577 -3.830
C 0.782 1.680 -2.273
H 3.171 0.443 -0.197
H -1.362 -2.378 3.563
H -2.824 -2.659 0.845
C 1.299 0.042 1.663
C -0.154 1.041 -0.130
F -2.671 -4.198 2.097
C 0.622 2.234 -3.660
H -1.006 0.999 0.534
H 1.295 3.075 -3.825
H -0.919 -1.293 0.725
C 0.492 -0.816 2.315
C -0.304 1.567 -1.409
H 0.774 -1.116 3.318
C -0.704 -1.437 1.777
C 1.094 0.606 0.322
C -2.718 -2.849 1.911
H -1.279 1.906 -1.733

Bonds of each atom but hydrogen, with their lengths:
F2: C25 1.364
C3: H11 1.083, C23 1.339, C25 1.482
C4: H5 1.084, C7 1.385, C9 1.396
C7: C4 1.385, H10 1.082, C24 1.400
C9: C4 1.396, C16 1.502, C21 1.392
C13: H1 1.084, C20 1.346, C24 1.469
C14: H17 1.081, C21 1.391, C24 1.397
F15: C25 1.363
C16: H6 1.090, H8 1.089, C9 1.502, H18 1.090
C20: C13 1.346, H22 1.084, C23 1.451
C21: C9 1.392, C14 1.391, H26 1.082
C23: C3 1.339, H19 1.083, C20 1.451
C24: C7 1.400, C13 1.469, C14 1.397
C25: F2 1.364, C3 1.482, H12 1.088, F15 1.363

Double bonds: C3=C23, C13=C20
Aromatic bonds: C4:C7, C4:C9, C7:C24, C9:C21, C14:C21, C14:C24

SMILES: Cc1ccc(/C=C\C=C\C(F)F)cc1

Atoms in the order of the SMILES: C16, C9, C4, C7, C24, C13, C20, C23, C3, C25, F15, F2, C14, C21


20
C8H9NO2
N 1.093 2.456 -2.999
H -0.913 0.347 4.287
C 0.687 1.756 -2.169
C 0.138 1.285 0.084
C -0.261 -0.500 -1.629
C -0.934 -0.043 3.277
C -0.348 0.966 2.343
H -0.364 -0.969 3.216
H 1.668 -0.941 -2.619
O -0.357 0.470 1.059
C 0.184 0.848 -1.181
H 0.273 -1.942 -3.227
C 0.351 -1.724 -1.012
H -1.306 -0.563 -1.901
H -1.956 -0.265 2.976
H 0.468 2.262 0.403
O 0.072 2.049 2.625
C 0.687 -1.350 -2.427
H -0.291 -2.575 -0.844
H 1.110 -1.566 -0.260

Bonds of each atom but hydrogen, with their lengths:
N1: C3 1.159
C3: N1 1.159, C11 1.433
C4: O10 1.364, C11 1.339, H16 1.079
C5: C11 1.489, C13 1.501, H14 1.082, C18 1.503
C6: H2 1.083, C7 1.495, H8 1.089, H15 1.088
C7: C6 1.495, O10 1.377, O17 1.195
O10: C4 1.364, C7 1.377
C11: C3 1.433, C4 1.339, C5 1.489
C13: C5 1.501, C18 1.502, H19 1.079, H20 1.080
O17: C7 1.195
C18: C5 1.503, H9 1.080, H12 1.078, C13 1.502

Double bonds: C4=C11, C7=O17
Triple bond: N1#C3

SMILES: CC(=O)O/C=C(/C#N)C1CC1

Atoms in the order of the SMILES: C6, C7, O17, O10, C4, C11, C3, N1, C5, C13, C18


26
C12H12N2
C -0.292 -1.574 -1.172
H -1.681 -4.306 -0.165
H 0.033 -4.618 -0.161
H -0.071 4.126 2.473
C -0.706 -3.817 -0.090
C -0.882 1.824 -0.639
H -0.205 -1.093 -0.207
N 0.637 3.422 2.339
H 1.553 3.819 2.475
C -0.591 -3.168 1.212
H 2.339 0.921 -1.094
C -0.534 -2.887 -1.256
H -0.401 -2.113 3.209
C -0.490 -2.606 2.273
N 0.090 0.493 -2.439
H -0.618 -3.349 -2.235
C -0.742 2.566 0.527
C -0.141 -0.762 -2.376
H 2.590 2.230 0.983
H -0.238 -1.287 -3.326
C 0.224 1.214 -1.225
C 1.612 2.120 0.531
H -1.614 3.026 0.976
C 0.506 2.724 1.127
C 1.474 1.379 -0.635
H -1.853 1.715 -1.101

Bonds of each atom but hydrogen, with their lengths:
C1: H7 1.082, C12 1.338, C18 1.460
C5: H2 1.093, H3 1.092, C10 1.459, C12 1.501
C6: C17 1.389, C21 1.392, H26 1.081
N8: H4 1.007, H9 1.008, C24 1.405
C10: C5 1.459, C14 1.205
C12: C1 1.338, C5 1.501, H16 1.086
C14: C10 1.205, H13 1.062
N15: C18 1.278, C21 1.418
C17: C6 1.389, H23 1.083, C24 1.394
C18: C1 1.460, N15 1.278, H20 1.090
C21: C6 1.392, N15 1.418, C25 1.392
C22: H19 1.083, C24 1.394, C25 1.388
C24: N8 1.405, C17 1.394, C22 1.394
C25: H11 1.081, C21 1.392, C22 1.388

Double bonds: C1=C12, N15=C18
Triple bond: C10#C14
Aromatic bonds: C6:C17, C6:C21, C17:C24, C21:C25, C22:C24, C22:C25

SMILES: C#CC/C=C/C=N\c1ccc(N)cc1

Atoms in the order of the SMILES: C14, C10, C5, C12, C1, C18, N15, C21, C6, C17, C24, N8, C22, C25


34
C14H16O3S
C 1.008 -2.072 0.510
C 1.159 2.033 -0.578
H -2.686 -3.341 -0.288
C 0.587 -0.143 1.909
H 1.697 0.488 3.626
H -2.112 -3.940 -1.859
H -2.800 0.707 -3.233
C -0.749 -0.197 1.539
C -0.783 -0.135 -2.971
O -0.681 -3.077 -0.751
C 1.108 0.930 2.824
S -1.406 1.996 -1.703
C -0.338 -2.107 0.138
C 1.459 -1.103 1.387
H 2.141 3.581 1.216
H 0.717 3.454 2.306
C 0.173 1.361 -1.472
C -2.039 -3.129 -1.142
H -0.837 -1.003 -3.608
H 1.674 2.850 -1.097
H 1.678 -2.814 0.096
H -2.266 -1.171 0.384
H 1.276 -0.348 -2.178
H 2.505 -1.080 1.667
C 0.360 0.224 -2.205
H -2.349 -2.195 -1.611
O 0.474 2.565 0.547
H -1.436 0.550 1.913
H 1.901 1.297 -0.264
H 0.273 1.479 3.271
C -1.225 -1.173 0.664
C 1.343 2.929 1.581
C -1.818 0.739 -2.792
O 1.992 1.847 2.176

Bonds of each atom but hydrogen, with their lengths:
C1: C13 1.397, C14 1.383, H21 1.082
C2: C17 1.491, H20 1.096, O27 1.421, H29 1.091
C4: C8 1.387, C11 1.503, C14 1.398
C8: C4 1.387, H28 1.082, C31 1.395
C9: H19 1.078, C25 1.422, C33 1.366
O10: C13 1.360, C18 1.414
C11: C4 1.503, H5 1.089, H30 1.095, O34 1.429
S12: C17 1.718, C33 1.713
C13: C1 1.397, O10 1.360, C31 1.391
C14: C1 1.383, C4 1.398, H24 1.083
C17: C2 1.491, S12 1.718, C25 1.366
C18: H3 1.092, H6 1.085, O10 1.414, H26 1.090
C25: C9 1.422, C17 1.366, H23 1.080
O27: C2 1.421, C32 1.399
C31: C8 1.395, C13 1.391, H22 1.078
C32: H15 1.093, H16 1.092, O27 1.399, O34 1.395
C33: H7 1.077, C9 1.366, S12 1.713
O34: C11 1.429, C32 1.395

Aromatic bonds: C1:C13, C1:C14, C4:C8, C4:C14, C8:C31, C9:C25, C9:C33, S12:C17, S12:C33, C13:C31, C17:C25

SMILES: COc1ccc(COCOCc2cccs2)cc1

Atoms in the order of the SMILES: C18, O10, C13, C1, C14, C4, C11, O34, C32, O27, C2, C17, C25, C9, C33, S12, C8, C31


13
C4H5NO3
H 0.308 -2.368 0.922
O 1.105 2.312 0.184
C -0.510 -0.727 -0.273
O 1.283 1.082 -1.694
C -0.324 -2.170 0.038
H 1.488 2.966 -0.412
C 0.980 1.184 -0.537
H -1.419 1.071 0.627
H -0.874 -0.164 1.869
O -0.830 -3.057 -0.600
N 0.512 0.149 0.266
H -0.916 -0.494 -1.248
C -0.804 0.214 0.859

Bonds of each atom but hydrogen, with their lengths:
O2: H6 0.964, C7 1.345
C3: C5 1.488, N11 1.450, H12 1.082, C13 1.501
O4: C7 1.200
C5: H1 1.105, C3 1.488, O10 1.204
C7: O2 1.345, O4 1.200, N11 1.391
O10: C5 1.204
N11: C3 1.450, C7 1.391, C13 1.445
C13: C3 1.501, H8 1.080, H9 1.081, N11 1.445

Double bonds: O4=C7, C5=O10

SMILES: O=C[C@H]1CN1C(=O)O

Atoms in the order of the SMILES: O10, C5, C3, C13, N11, C7, O4, O2


22
C6H12O3S
C -1.734 0.628 -0.649
H 2.312 0.390 -1.118
S -1.966 -0.003 1.103
H 1.796 -2.506 -0.295
O -1.213 -1.289 1.190
H -1.140 1.097 3.005
C 1.839 -0.580 -1.273
C 0.360 -0.425 -1.349
H 0.074 1.056 1.697
C -0.972 1.231 1.939
O 1.675 -1.014 1.131
H -3.286 1.791 -0.696
H 0.720 -1.184 1.156
C -0.293 0.668 -0.948
H -1.302 2.220 1.625
O -2.333 1.893 -0.746
H 0.243 1.564 -0.659
H 2.244 -1.022 -2.186
H 3.260 -1.570 0.014
H -0.214 -1.310 -1.607
H -2.246 -0.134 -1.240
C 2.178 -1.501 -0.092

Bonds of each atom but hydrogen, with their lengths:
C1: S3 1.877, C14 1.472, O16 1.403, H21 1.092
S3: C1 1.877, O5 1.493, C10 1.792
O5: S3 1.493
C7: H2 1.090, C8 1.489, H18 1.092, C22 1.536
C8: C7 1.489, C14 1.335, H20 1.086
C10: S3 1.792, H6 1.087, H9 1.088, H15 1.089
O11: H13 0.970, C22 1.409
C14: C1 1.472, C8 1.335, H17 1.083
O16: C1 1.403, H12 0.960
C22: H4 1.094, C7 1.536, O11 1.409, H19 1.089

Double bonds: S3=O5, C8=C14

SMILES: C[S@](=O)[C@@H](O)/C=C/CCO

Atoms in the order of the SMILES: C10, S3, O5, C1, O16, C14, C8, C7, C22, O11